# Calculated bond dissociation enthalpy by substituent (gas phase, 298.15 K, machine-learned potential, ±2 kJ/mol)

substituent,molecule,product,bond dissociation enthalpy (kJ/mol)
hydroxy,CC(=O)COc1cccc(O)c1,CC(=O)[CH]Oc1cccc(O)c1 + [H],363
bromo,CC(=O)COc1cccc(Br)c1,CC(=O)[CH]Oc1cccc(Br)c1 + [H],364
acetoxy,CC(=O)COc1cccc(OC(C)=O)c1,CC(=O)[CH]Oc1cccc(OC(C)=O)c1 + [H],364
cyano,CC(=O)COc1cccc(C#N)c1,CC(=O)[CH]Oc1cccc(C#N)c1 + [H],366
acetamido,CC(=O)COc1cccc(NC(C)=O)c1,CC(=O)[CH]Oc1cccc(NC(C)=O)c1 + [H],361
cyclopropyl,CC(=O)COc1cccc(C2CC2)c1,CC(=O)[CH]Oc1cccc(C2CC2)c1 + [H],361
methoxy,COc1cccc(OCC(C)=O)c1,COc1cccc(O[CH]C(C)=O)c1 + [H],363
dimethylamino,CC(=O)COc1cccc(N(C)C)c1,CC(=O)[CH]Oc1cccc(N(C)C)c1 + [H],361
carbamoyl,CC(=O)COc1cccc(C(N)=O)c1,CC(=O)[CH]Oc1cccc(C(N)=O)c1 + [H],364
phenyl,CC(=O)COc1cccc(-c2ccccc2)c1,CC(=O)[CH]Oc1cccc(-c2ccccc2)c1 + [H],363
isopropyl,CC(=O)COc1cccc(C(C)C)c1,CC(=O)[CH]Oc1cccc(C(C)C)c1 + [H],363
trifluoromethyl,CC(=O)COc1cccc(C(F)(F)F)c1,CC(=O)[CH]Oc1cccc(C(F)(F)F)c1 + [H],372
mercapto,CC(=O)COc1cccc(S)c1,CC(=O)[CH]Oc1cccc(S)c1 + [H],363
hydroxymethyl,CC(=O)COc1cccc(CO)c1,CC(=O)[CH]Oc1cccc(CO)c1 + [H],361
tert-butyl,CC(=O)COc1cccc(C(C)(C)C)c1,CC(=O)[CH]Oc1cccc(C(C)(C)C)c1 + [H],362
aminomethyl,CC(=O)COc1cccc(CN)c1,CC(=O)[CH]Oc1cccc(CN)c1 + [H],361
benzyl,CC(=O)COc1cccc(Cc2ccccc2)c1,CC(=O)[CH]Oc1cccc(Cc2ccccc2)c1 + [H],364
ethynyl,C#Cc1cccc(OCC(C)=O)c1,C#Cc1cccc(O[CH]C(C)=O)c1 + [H],363
methyl,CC(=O)COc1cccc(C)c1,CC(=O)[CH]Oc1cccc(C)c1 + [H],361
chloro,CC(=O)COc1cccc(Cl)c1,CC(=O)[CH]Oc1cccc(Cl)c1 + [H],364
carboxy,CC(=O)COc1cccc(C(=O)O)c1,CC(=O)[CH]Oc1cccc(C(=O)O)c1 + [H],364
fluoro,CC(=O)COc1cccc(F)c1,CC(=O)[CH]Oc1cccc(F)c1 + [H],364
methylsulfonyl,CC(=O)COc1cccc(S(C)(=O)=O)c1,CC(=O)[CH]Oc1cccc(S(C)(=O)=O)c1 + [H],365
nitro,CC(=O)COc1cccc([N+](=O)[O-])c1,CC(=O)[CH]Oc1cccc([N+](=O)[O-])c1 + [H],366
methylthio,CSc1cccc(OCC(C)=O)c1,CSc1cccc(O[CH]C(C)=O)c1 + [H],363
acetyl,CC(=O)COc1cccc(C(C)=O)c1,CC(=O)[CH]Oc1cccc(C(C)=O)c1 + [H],364
H,CC(=O)COc1ccccc1,CC(=O)[CH]Oc1ccccc1 + [H],362
vinyl,C=Cc1cccc(OCC(C)=O)c1,C=Cc1cccc(O[CH]C(C)=O)c1 + [H],363
methoxycarbonyl,COC(=O)c1cccc(OCC(C)=O)c1,COC(=O)c1cccc(O[CH]C(C)=O)c1 + [H],364
ethyl,CCc1cccc(OCC(C)=O)c1,CCc1cccc(O[CH]C(C)=O)c1 + [H],362
formyl,CC(=O)COc1cccc(C=O)c1,CC(=O)[CH]Oc1cccc(C=O)c1 + [H],364
amino,CC(=O)COc1cccc(N)c1,CC(=O)[CH]Oc1cccc(N)c1 + [H],361